# Effects of one substituent (calculated, gas phase, 298.15 K, from a machine-learned potential, ±0.02 eV)

## Bond dissociation enthalpy

substituent: molecule; product; bond dissociation enthalpy (eV)
- acetamido: CC(=O)NCNc1cccc(Br)c1; [CH2]NC(C)=O + [NH]c1cccc(Br)c1; 3.102
- vinyl: C=CCNc1cccc(Br)c1; [CH2]C=C + [NH]c1cccc(Br)c1; 2.581
- chloro: ClCNc1cccc(Br)c1; [CH2]Cl + [NH]c1cccc(Br)c1; 3.266
- isopropyl: CC(C)CNc1cccc(Br)c1; [CH2]C(C)C + [NH]c1cccc(Br)c1; 3.245
- mercapto: SCNc1cccc(Br)c1; [CH2]S + [NH]c1cccc(Br)c1; 2.991
- methoxycarbonyl: COC(=O)CNc1cccc(Br)c1; [CH2]C(=O)OC + [NH]c1cccc(Br)c1; 3.063
- carboxy: O=C(O)CNc1cccc(Br)c1; [CH2]C(=O)O + [NH]c1cccc(Br)c1; 3.046
- methylsulfonyl: CS(=O)(=O)CNc1cccc(Br)c1; [CH2]S(C)(=O)=O + [NH]c1cccc(Br)c1; 3.339

## Deprotonation enthalpy

substituent: molecule; product; deprotonation enthalpy (eV)
- ethyl: CCCC(C)C(=O)O; CCCC(C)C(=O)[O-]; 14.944
- dimethylphosphino: CC(CP(C)C)C(=O)O; CC(CP(C)C)C(=O)[O-]; 14.778
- cyclopropyl: CC(CC1CC1)C(=O)O; CC(CC1CC1)C(=O)[O-]; 14.927
- fluoro: CC(CF)C(=O)O; CC(CF)C(=O)[O-]; 14.688
- methoxycarbonyl: COC(=O)CC(C)C(=O)O; COC(=O)CC(C)C(=O)[O-]; 14.787
- H: CC(C)C(=O)O; CC(C)C(=O)[O-]; 15.011
- acetamido: CC(=O)NCC(C)C(=O)O; CC(=O)NCC(C)C(=O)[O-]; 14.434
- 2-oxopropyl: CC(=O)CCC(C)C(=O)O; CC(=O)CCC(C)C(=O)[O-]; 14.664

- vinyl: C=Cc1nc2ccccc2[nH]1; C=Cc1nc2ccccc2[n-]1; 14.683
- isopropyl: CC(C)c1nc2ccccc2[nH]1; CC(C)c1nc2ccccc2[n-]1; 14.779
- methoxy: COc1nc2ccccc2[nH]1; COc1nc2ccccc2[n-]1; 14.773
- acetyl: CC(=O)c1nc2ccccc2[nH]1; CC(=O)c1nc2ccccc2[n-]1; 14.644
- chloro: Clc1nc2ccccc2[nH]1; Clc1nc2ccccc2[n-]1; 14.391
- aminomethyl: NCc1nc2ccccc2[nH]1; NCc1nc2ccccc2[n-]1; 14.756
- acetoxy: CC(=O)Oc1nc2ccccc2[nH]1; CC(=O)Oc1nc2ccccc2[n-]1; 14.408
- ethynyl: C#Cc1nc2ccccc2[nH]1; C#Cc1nc2ccccc2[n-]1; 14.552